## Conformers, calculated (isolated molecules, atoms numbered as in the SMILES, hydrogens last, ±0.4 kJ/mol)

### O=C(OC(F)(F)F)[C@H]1C[C@H]2CC[C@@H](C(=O)NC3COC3)[C@@H]2C1

conformer: shape | relative energy (kJ/mol)
1: O1-C2-O3-C4 2°; C2-O3-C4-F5 61°; O1-C2-C8-C9 -110°; C12-C13-C14-O15 38°; C13-C14-N16-C17 -176° | 0.00
2: O1-C2-O3-C4 0°; C2-O3-C4-F5 -180°; O1-C2-C8-C9 -108°; C12-C13-C14-O15 32°; C13-C14-N16-C17 -172° | 0.14
3: O1-C2-O3-C4 2°; C2-O3-C4-F5 -62°; O1-C2-C8-C9 -108°; C12-C13-C14-O15 38°; C13-C14-N16-C17 -171° | 1.21
4: O1-C2-O3-C4 -3°; C2-O3-C4-F5 -179°; O1-C2-C8-C9 -17°; C12-C13-C14-O15 54°; C13-C14-N16-C17 179° | 1.41
5: O1-C2-O3-C4 -2°; C2-O3-C4-F5 -179°; O1-C2-C8-C9 -17°; C12-C13-C14-O15 40°; C13-C14-N16-C17 -172° | 2.38

### CC(=O)C[C@H]1CC[C@@H](O)C1

1: C1-C2-C4-C5 179°; C2-C4-C5-C6 -63°; C7-C8-O9-H22 80°; hydrogen bond O9-H···O3 1.93 Å | 0.00
2: C1-C2-C4-C5 173°; C2-C4-C5-C6 -61°; C7-C8-O9-H22 81°; hydrogen bond O9-H···O3 1.92 Å | 0.13
3: C1-C2-C4-C5 172°; C2-C4-C5-C6 174°; C7-C8-O9-H22 -62° | 5.61
4: C1-C2-C4-C5 -172°; C2-C4-C5-C6 67°; C7-C8-O9-H22 -64° | 7.05
5: C1-C2-C4-C5 174°; C2-C4-C5-C6 177°; C7-C8-O9-H22 -178° | 8.26

### C#CCNC(=O)[C@H](N)c1ccco1

1: C2-C3-N4-C5 164°; C3-N4-C5-O6 -2°; N4-C5-C7-N8 15°; C5-C7-N8-H19 -156°; C5-C7-C9-C10 -14° | 0.00
2: C2-C3-N4-C5 -163°; C3-N4-C5-O6 2°; N4-C5-C7-N8 -10°; C5-C7-N8-H19 160°; C5-C7-C9-C10 0° | 0.04
3: C2-C3-N4-C5 162°; C3-N4-C5-O6 3°; N4-C5-C7-N8 -13°; C5-C7-N8-H19 159°; C5-C7-C9-C10 2° | 0.41
4: C2-C3-N4-C5 -161°; C3-N4-C5-O6 -2°; N4-C5-C7-N8 15°; C5-C7-N8-H19 88°; C5-C7-C9-C10 -13° | 0.71
5: C2-C3-N4-C5 -179°; C3-N4-C5-O6 7°; N4-C5-C7-N8 -171°; C5-C7-N8-H19 -32°; C5-C7-C9-C10 119° | 4.32

### OCC[C@@H]1CC[C@@H](CO)CC1

1: H12-O1-C2-C3 176°; O1-C2-C3-C4 57°; C2-C3-C4-C5 -177°; C6-C7-C8-O9 -60°; C7-C8-O9-H25 -63°; C3 on C4 equatorial; C8 on C7 equatorial | 0.00
2: H12-O1-C2-C3 -60°; O1-C2-C3-C4 -57°; C2-C3-C4-C5 -61°; C6-C7-C8-O9 -175°; C7-C8-O9-H25 -178°; C3 on C4 equatorial; C8 on C7 equatorial | 0.20
3: H12-O1-C2-C3 -61°; O1-C2-C3-C4 -57°; C2-C3-C4-C5 -62°; C6-C7-C8-O9 -63°; C7-C8-O9-H25 67°; C3 on C4 equatorial; C8 on C7 equatorial | 0.30
4: H12-O1-C2-C3 59°; O1-C2-C3-C4 173°; C2-C3-C4-C5 -174°; C6-C7-C8-O9 -174°; C7-C8-O9-H25 -178°; C3 on C4 equatorial; C8 on C7 equatorial | 2.15
5: H12-O1-C2-C3 59°; O1-C2-C3-C4 57°; C2-C3-C4-C5 -176°; C6-C7-C8-O9 62°; C7-C8-O9-H25 180°; C3 on C4 equatorial; C8 on C7 equatorial | 2.21

### O=C(O)c1ncnn1C(F)F

1: O1-C2-O3-H12 -180°; O1-C2-C4-N5 179°; N7-N8-C9-F10 -59°; hydrogen bond O3-H···N5 2.12 Å | 0.00
2: O1-C2-O3-H12 180°; O1-C2-C4-N5 180°; N7-N8-C9-F10 -120°; hydrogen bond O3-H···N5 2.12 Å | 8.29
3: O1-C2-O3-H12 0°; O1-C2-C4-N5 -179°; N7-N8-C9-F10 120° | 15.00
4: O1-C2-O3-H12 0°; O1-C2-C4-N5 0°; N7-N8-C9-F10 120° | 21.49
5: O1-C2-O3-H12 0°; O1-C2-C4-N5 -2°; N7-N8-C9-F10 -59° | 22.54

14
O=C(O)c1ncnn1C(F)F conformer 1, 0.00 kJ/mol
O -2.382 0.063 -0.545
C -1.747 -0.361 0.381
O -2.295 -0.967 1.430
C -0.266 -0.265 0.483
N 0.413 -0.724 1.514
C 1.699 -0.429 1.186
N 1.846 0.178 0.025
N 0.575 0.279 -0.420
C 0.290 0.886 -1.695
F 0.754 2.141 -1.695
F 0.935 0.209 -2.653
H -1.582 -1.214 2.041
H 2.540 -0.665 1.812
H -0.781 0.869 -1.863

14
O=C(O)c1ncnn1C(F)F conformer 2, 8.29 kJ/mol
O 0.306 2.407 -0.240
C 0.869 1.448 -0.677
O 1.922 1.512 -1.496
C 0.476 0.044 -0.371
N 1.109 -1.002 -0.864
C 0.429 -2.053 -0.337
N -0.577 -1.717 0.445
N -0.541 -0.364 0.418
C -1.527 0.348 1.191
F -2.264 1.126 0.394
F -0.927 1.121 2.101
H 2.196 0.606 -1.707
H 0.678 -3.080 -0.532
H -2.149 -0.398 1.676

14
O=C(O)c1ncnn1C(F)F conformer 3, 15.00 kJ/mol
O 0.247 -1.515 -1.670
C -0.136 -0.377 -1.659
O -0.532 0.307 -2.735
C -0.226 0.447 -0.430
N -0.646 1.692 -0.356
C -0.536 1.974 0.966
N -0.075 0.985 1.709
N 0.124 0.001 0.806
C 0.643 -1.245 1.305
F -0.211 -2.244 1.056
F 1.812 -1.533 0.722
H -0.443 -0.296 -3.484
H -0.799 2.925 1.393
H 0.776 -1.122 2.376

14
O=C(O)c1ncnn1C(F)F conformer 4, 21.49 kJ/mol
O -0.580 2.856 0.153
C -0.492 1.701 0.449
O -0.885 1.181 1.619
C 0.077 0.671 -0.461
N 0.531 0.962 -1.661
C 0.946 -0.236 -2.136
N 0.779 -1.251 -1.311
N 0.219 -0.665 -0.228
C -0.096 -1.541 0.869
F 0.562 -1.171 1.975
F -1.408 -1.514 1.134
H -1.239 1.912 2.141
H 1.380 -0.367 -3.111
H 0.206 -2.539 0.568

### CC(=O)OC(C)(C)CC(N)=O

1: C1-C2-O4-C5 177°; C2-O4-C5-C6 -66°; O4-C5-C8-C9 45°; C5-C8-C9-N10 -103°; C8-C9-N10-H23 7° | 0.00
2: C1-C2-O4-C5 177°; C2-O4-C5-C6 177°; O4-C5-C8-C9 -131°; C5-C8-C9-N10 93°; C8-C9-N10-H23 -171°; hydrogen bond N10-H···O3 2.08 Å | 6.94
3: C1-C2-O4-C5 179°; C2-O4-C5-C6 64°; O4-C5-C8-C9 71°; C5-C8-C9-N10 -73°; C8-C9-N10-H23 18° | 7.22
4: C1-C2-O4-C5 -178°; C2-O4-C5-C6 59°; O4-C5-C8-C9 171°; C5-C8-C9-N10 -111°; C8-C9-N10-H23 176° | 8.00
5: C1-C2-O4-C5 -178°; C2-O4-C5-C6 174°; O4-C5-C8-C9 -67°; C5-C8-C9-N10 50°; C8-C9-N10-H23 -174° | 11.07